Conformers (computed, gas phase, atoms numbered as in the SMILES, hydrogens last, from a machine-learned potential, ±0.4 kJ/mol)

O=[N+]([O-])c1cc(F)cc(/N=C/[C@@H]2CCCCCN2)c1:

{"conformer": "1", "shape": "O1-N2-C4-C5 0°; C8-C9-N10-C11 135°; N10-C11-C12-C13 133°; hydrogen bond N18-H···N10 2.18 Å", "relative_energy_kj_per_mol": 0.0}
{"conformer": "2", "shape": "O1-N2-C4-C5 179°; C8-C9-N10-C11 -135°; N10-C11-C12-C13 130°; hydrogen bond N18-H···N10 2.17 Å", "relative_energy_kj_per_mol": 2.2}
{"conformer": "3", "shape": "O1-N2-C4-C5 -180°; C8-C9-N10-C11 -47°; N10-C11-C12-C13 130°; hydrogen bond N18-H···N10 2.16 Å", "relative_energy_kj_per_mol": 4.0}
{"conformer": "4", "shape": "O1-N2-C4-C5 0°; C8-C9-N10-C11 -136°; N10-C11-C12-C13 0°", "relative_energy_kj_per_mol": 10.0}
{"conformer": "5", "shape": "O1-N2-C4-C5 -2°; C8-C9-N10-C11 -51°; N10-C11-C12-C13 107°", "relative_energy_kj_per_mol": 12.9}

NC[C@@H]1CC[C@H]1C(F)(F)F:

{"conformer": "1", "shape": "H11-N1-C2-C3 -80°; N1-C2-C3-C4 51°; C5-C6-C7-F8 -68°", "relative_energy_kj_per_mol": 0.0}
{"conformer": "2", "shape": "H11-N1-C2-C3 83°; N1-C2-C3-C4 58°; C5-C6-C7-F8 -68°", "relative_energy_kj_per_mol": 1.3}
{"conformer": "3", "shape": "H11-N1-C2-C3 -57°; N1-C2-C3-C4 177°; C5-C6-C7-F8 -63°", "relative_energy_kj_per_mol": 1.6}
{"conformer": "4", "shape": "H11-N1-C2-C3 57°; N1-C2-C3-C4 -67°; C5-C6-C7-F8 172°", "relative_energy_kj_per_mol": 2.2}
{"conformer": "5", "shape": "H11-N1-C2-C3 67°; N1-C2-C3-C4 -69°; C5-C6-C7-F8 52°", "relative_energy_kj_per_mol": 2.3}

CSCCC#N:

{"conformer": "1", "shape": "C1-S2-C3-C4 -74°; S2-C3-C4-C5 180°", "relative_energy_kj_per_mol": 0.0}
{"conformer": "2", "shape": "C1-S2-C3-C4 -88°; S2-C3-C4-C5 67°", "relative_energy_kj_per_mol": 0.5}
{"conformer": "3", "shape": "C1-S2-C3-C4 180°; S2-C3-C4-C5 -180°", "relative_energy_kj_per_mol": 1.8}
{"conformer": "4", "shape": "C1-S2-C3-C4 -72°; S2-C3-C4-C5 -64°", "relative_energy_kj_per_mol": 3.5}
{"conformer": "5", "shape": "C1-S2-C3-C4 -176°; S2-C3-C4-C5 69°", "relative_energy_kj_per_mol": 5.8}

C#Cc1cc(NS(=O)(=O)c2cnnc3c2OCC3)cc(Br)c1F:

{"conformer": "1", "shape": "C4-C5-N6-S7 -59°; C5-N6-S7-O8 -166°; N6-S7-C10-C11 129°", "relative_energy_kj_per_mol": 0.0}
{"conformer": "2", "shape": "C4-C5-N6-S7 -122°; C5-N6-S7-O8 166°; N6-S7-C10-C11 -130°", "relative_energy_kj_per_mol": 0.1}
{"conformer": "3", "shape": "C4-C5-N6-S7 -62°; C5-N6-S7-O8 -166°; N6-S7-C10-C11 127°", "relative_energy_kj_per_mol": 0.4}
{"conformer": "4", "shape": "C4-C5-N6-S7 -59°; C5-N6-S7-O8 -165°; N6-S7-C10-C11 128°", "relative_energy_kj_per_mol": 0.5}
{"conformer": "5", "shape": "C4-C5-N6-S7 117°; C5-N6-S7-O8 60°; N6-S7-C10-C11 127°", "relative_energy_kj_per_mol": 0.5}